## Conformers (computed, gas phase, atoms numbered as in the SMILES, hydrogens last, ±0.4 kJ/mol)

### CC(C)C/C=C\C(F)(F)F

conformer	shape	ΔE (kJ/mol)
1	C1-C2-C4-C5 -65°; C2-C4-C5-C6 122°; C5-C6-C7-F8 -180°	0.00
2	C1-C2-C4-C5 -178°; C2-C4-C5-C6 104°; C5-C6-C7-F8 -53°	1.86
3	C1-C2-C4-C5 -178°; C2-C4-C5-C6 83°; C5-C6-C7-F8 2°	4.92
4	C1-C2-C4-C5 -60°; C2-C4-C5-C6 -109°; C5-C6-C7-F8 -104°	6.15

### CC(C)C/C=C\CC#N

conformer	shape	ΔE (kJ/mol)
1	C1-C2-C4-C5 67°; C2-C4-C5-C6 -106°; C5-C6-C7-C8 116°	0.00
2	C1-C2-C4-C5 170°; C2-C4-C5-C6 108°; C5-C6-C7-C8 125°	1.10
3	C1-C2-C4-C5 -172°; C2-C4-C5-C6 -113°; C5-C6-C7-C8 -115°	1.33
4	C1-C2-C4-C5 -68°; C2-C4-C5-C6 102°; C5-C6-C7-C8 -119°	2.53
5	C1-C2-C4-C5 -177°; C2-C4-C5-C6 97°; C5-C6-C7-C8 -125°	3.28

### CC(C)C/C=C/CC(=O)O

conformer	shape	ΔE (kJ/mol)
1	C1-C2-C4-C5 64°; C2-C4-C5-C6 -117°; C5-C6-C7-C8 -125°; C6-C7-C8-O9 -8°; C7-C8-O10-H24 179°	0.00
2	C1-C2-C4-C5 -63°; C2-C4-C5-C6 121°; C5-C6-C7-C8 -127°; C6-C7-C8-O9 -11°; C7-C8-O10-H24 179°	0.70
3	C1-C2-C4-C5 -62°; C2-C4-C5-C6 -111°; C5-C6-C7-C8 -126°; C6-C7-C8-O9 -9°; C7-C8-O10-H24 179°	2.18
4	C1-C2-C4-C5 63°; C2-C4-C5-C6 -112°; C5-C6-C7-C8 -125°; C6-C7-C8-O9 -8°; C7-C8-O10-H24 179°	2.98
5	C1-C2-C4-C5 62°; C2-C4-C5-C6 116°; C5-C6-C7-C8 -127°; C6-C7-C8-O9 -11°; C7-C8-O10-H24 179°	3.63

### CC(C)C/C=C/CN

conformer	shape	ΔE (kJ/mol)
1	C1-C2-C4-C5 -173°; C2-C4-C5-C6 -120°; C5-C6-C7-N8 -123°; C6-C7-N8-H22 65°	0.00
2	C1-C2-C4-C5 63°; C2-C4-C5-C6 -119°; C5-C6-C7-N8 123°; C6-C7-N8-H22 177°	0.10
3	C1-C2-C4-C5 -173°; C2-C4-C5-C6 -119°; C5-C6-C7-N8 -116°; C6-C7-N8-H22 -64°	0.24
4	C1-C2-C4-C5 -63°; C2-C4-C5-C6 -112°; C5-C6-C7-N8 -122°; C6-C7-N8-H22 66°	1.81
5	C1-C2-C4-C5 175°; C2-C4-C5-C6 -112°; C5-C6-C7-N8 0°; C6-C7-N8-H22 -59°	2.32

### CC(C)C/C=C\CN

conformer	shape	ΔE (kJ/mol)
1	C1-C2-C4-C5 172°; C2-C4-C5-C6 112°; C5-C6-C7-N8 -123°; C6-C7-N8-H22 66°	0.00
2	C1-C2-C4-C5 -170°; C2-C4-C5-C6 -107°; C5-C6-C7-N8 -125°; C6-C7-N8-H22 -178°	0.16
3	C1-C2-C4-C5 60°; C2-C4-C5-C6 91°; C5-C6-C7-N8 127°; C6-C7-N8-H22 177°	2.19
4	C1-C2-C4-C5 67°; C2-C4-C5-C6 -101°; C5-C6-C7-N8 -121°; C6-C7-N8-H22 54°	2.65
5	C1-C2-C4-C5 177°; C2-C4-C5-C6 -97°; C5-C6-C7-N8 117°; C6-C7-N8-H22 -55°	2.85

### CC(C)C/C=C\N(C)C

conformer	shape	ΔE (kJ/mol)
1	C1-C2-C4-C5 -170°; C2-C4-C5-C6 -105°; C5-C6-N7-C8 -14°	0.00
2	C1-C2-C4-C5 176°; C2-C4-C5-C6 -88°; C5-C6-N7-C8 -13°	0.21
3	C1-C2-C4-C5 68°; C2-C4-C5-C6 139°; C5-C6-N7-C8 -165°	0.85
4	C1-C2-C4-C5 178°; C2-C4-C5-C6 -94°; C5-C6-N7-C8 5°	3.26